**Conformers, calculated (isolated molecules, atoms numbered as in the SMILES, hydrogens last, machine-learned potential, ±0.1 kcal/mol)**

C1CCSC[C@H](O[C@@H]2N[C@H]3CCN[C@H]3CO2)CC1:

conformer	shape	energy above the lowest (kcal/mol)
1	C5-C6-O7-C8 90°; C6-O7-C8-N9 -172°	0.00
2	C5-C6-O7-C8 93°; C6-O7-C8-N9 -164°	0.28
3	C5-C6-O7-C8 170°; C6-O7-C8-N9 -149°	0.41
4	C5-C6-O7-C8 87°; C6-O7-C8-N9 -166°; O7 on C8 equatorial; C11 on C10 axial; N13 on C14 equatorial	1.31

C1CCSC[C@H](O[C@@H]2N[C@@H]3CCN[C@H]3CO2)CC1:

conformer	shape	energy above the lowest (kcal/mol)
1	C5-C6-O7-C8 167°; C6-O7-C8-N9 -143°; O7 on C8 equatorial; C11 on C10 equatorial; N13 on C14 equatorial	0.00
2	C5-C6-O7-C8 150°; C6-O7-C8-N9 -77°; O7 on C8 equatorial; C11 on C10 equatorial; N13 on C14 equatorial	0.53
3	C5-C6-O7-C8 105°; C6-O7-C8-N9 65°; O7 on C8 equatorial; C11 on C10 equatorial; N13 on C14 equatorial	0.92
4	C5-C6-O7-C8 -83°; C6-O7-C8-N9 -167°; O7 on C8 equatorial; C11 on C10 equatorial; N13 on C14 equatorial	1.78
5	C5-C6-O7-C8 151°; C6-O7-C8-N9 -157°; O7 on C8 equatorial; C11 on C10 equatorial; N13 on C14 equatorial	2.89

C1CCSCSCC1:

conformer	shape	energy above the lowest (kcal/mol)
1	differs in other angles	0.00
2	differs in other angles	1.16
3	differs in other angles	2.20